Heats of reaction (computed, gas phase, 298.15 K, from a machine-learned potential, ±3 kJ/mol)

| reaction | heat of reaction (kJ/mol) | Gibbs energy of reaction (kJ/mol) |
| --- | --- | --- |
| C#Cc1nc(C)c[nH]1 + O[N+](=O)[O-] (nitric acid) = C#Cc1nc(C)c([N+](=O)[O-])[nH]1 + O (water) | -119.7 | -114.5 |
| C#Cc1nc(C)c[nH]1 + C (methane) = C#C (acetylene) + Cc1c[nH]c(C)n1 | 20.5 | 17.7 |
| C#Cc1nc(C)c[nH]1 + [H][H] (hydrogen) = C=Cc1nc(C)c[nH]1 | -184.1 | -147.8 |
| C#Cc1nc(C)c[nH]1 + ClCl (chlorine) = C#Cc1nc(CCl)c[nH]1 + Cl (hydrogen chloride) | -108.8 | -106.5 |
| C#Cc1nc(F)c[nH]1 + ClCl (chlorine) = C#Cc1nc(F)c(Cl)[nH]1 + Cl (hydrogen chloride) | -100.2 | -98.9 |
| C#Cc1nc(F)c[nH]1 + O[N+](=O)[O-] (nitric acid) = C#Cc1nc(F)c([N+](=O)[O-])[nH]1 + O (water) | -102.4 | -96.8 |
| C#Cc1nc(F)c[nH]1 + [H][H] (hydrogen) = C=Cc1nc(F)c[nH]1 | -186.6 | -149.5 |
| C#Cc1nc(F)c[nH]1 + C (methane) = C#C (acetylene) + Cc1nc(F)c[nH]1 | 17.7 | 14.7 |
| C#Cc1nc(O)c[nH]1 + O[N+](=O)[O-] (nitric acid) = C#Cc1nc(O)c([N+](=O)[O-])[nH]1 + O (water) | -125.5 | -117.9 |
| C#Cc1nc(O)c[nH]1 + ClCl (chlorine) = C#Cc1nc(O)c(Cl)[nH]1 + Cl (hydrogen chloride) | -103.1 | -101.9 |
| C#Cc1nc(O)c[nH]1 + C (methane) = C#C (acetylene) + Cc1nc(O)c[nH]1 | 20.8 | 17.6 |
| C#Cc1nc(O)c[nH]1 + [H][H] (hydrogen) = C=Cc1nc(O)c[nH]1 | -184.8 | -147.7 |
| C#Cc1nc(S)c[nH]1 + ClCl (chlorine) = C#Cc1nc(S)c(Cl)[nH]1 + Cl (hydrogen chloride) | -107.4 | -105.1 |
| C#Cc1nc(S)c[nH]1 + O[N+](=O)[O-] (nitric acid) = C#Cc1nc(S)c([N+](=O)[O-])[nH]1 + O (water) | -121.6 | -110.9 |